Tautomeric equilibria (computed, gas phase, 298.15 K, ±0.7 kcal/mol):

tautomer A	tautomer B	ΔH (A to B) (kcal/mol)	ΔG (A to B) (kcal/mol)
O=[N+]([O-])c1ccc(C(=CO)Cc2cccs2)cc1	O=CC(Cc1cccs1)c1ccc([N+](=O)[O-])cc1	-5.6	-6.0
OC=C(Cc1ccncc1)C(F)(F)F	O=CC(Cc1ccncc1)C(F)(F)F	-5.1	-5.4